## Geometry, calculated (isolated molecules, Å, at the energy minimum)

26
C8H14N2O2
H 0.7149 2.2079 2.1357
H 1.9905 2.6091 0.9946
C 1.2176 1.8811 1.2280
N 0.2226 1.8430 0.1256
O -2.3780 1.9536 -0.7744
H -0.7785 0.2654 1.0063
O -3.2936 0.1737 -1.7259
H -0.4271 0.1673 -2.0080
C 0.8287 -1.8157 0.3855
C -2.3321 0.6931 -1.2262
H 1.7438 -2.4046 0.4384
C -0.9930 -0.0223 -1.0889
C 1.1211 -0.3364 0.2537
H 1.4711 0.0222 2.3577
H -0.0461 -3.2038 -0.8362
C 1.7789 0.4355 1.3963
N 0.0913 -2.2036 -0.8158
H 0.7154 2.0283 -0.7437
H -1.7167 -1.9144 -1.8190
H 1.6938 -0.1949 -0.6689
C -0.1788 0.4327 0.1004
C -1.1984 -1.5316 -0.9443
H -1.8504 -1.7013 -0.0743
H -1.5205 2.1983 -0.3633
H 2.8657 0.4078 1.3547
H 0.2580 -1.9905 1.3117
SMILES: O=C(O)[C@@H]1CNC[C@@H]2CCN[C@H]21

26
C8H14N2O2
C -0.2137 -0.1607 0.7167
H -1.2102 2.6909 -0.6968
C -1.1076 -0.2763 -1.5929
C 2.1246 -0.8864 0.0060
H 1.9212 0.5552 1.2195
H 0.5389 -1.2265 -2.3390
C 0.7303 -1.3264 0.4500
H 0.5128 0.9555 -0.9453
H 0.7244 -3.0074 -0.9059
C -1.1926 1.8459 -0.0118
H 0.0130 0.6222 2.6126
C -0.3936 2.1529 1.2656
H -2.0941 -0.5895 -1.2355
O 2.6383 0.1562 0.6626
N -0.3074 -1.4733 -1.8408
H -0.8488 -2.6288 -0.2036
H -1.2550 0.2427 -2.5394
H -2.2238 1.5799 0.2303
N 0.2526 0.8673 1.6624
H -1.0229 2.5351 2.0676
C 0.0597 -2.1941 -0.6291
H 0.8672 -1.9209 1.3596
H -1.1740 -0.5842 1.0407
H 0.3816 2.8916 1.0665
O 2.7389 -1.4498 -0.8631
C -0.4596 0.6287 -0.5569
SMILES: O=C(O)[C@@H]1CNC[C@H]2CCN[C@@H]21

27
C11H13NO2
H 0.0096 -1.5959 3.1209
C 1.9016 -0.9001 1.6614
C 1.1770 0.4654 -0.6602
H 1.6860 1.5393 -2.4715
H -1.8101 -1.8738 4.3015
O -2.3785 -0.5638 1.3655
H -1.2750 2.9957 -3.5028
C -0.6334 2.1300 -3.6624
H 3.9187 -0.6454 1.0060
C -1.7523 -1.0849 2.2669
H 0.3148 2.4839 -4.0773
C 0.1893 0.0242 0.2284
C -0.3909 1.4088 -2.3776
H -0.8415 0.4988 -4.6913
H -1.2721 1.0519 -1.8567
C 2.5202 0.2247 -0.3725
O -1.3309 1.3192 -4.6018
C 0.5511 -0.6585 1.3840
H -0.8534 0.2072 0.0362
H 3.2833 0.5698 -1.0571
C 0.8372 1.1760 -1.8994
H -3.3349 -1.2115 3.6723
C -2.4415 -1.7744 3.4209
H 2.1793 -1.4308 2.5635
C 2.8776 -0.4571 0.7858
N -0.3838 -1.1311 2.3224
H -2.7473 -2.7675 3.0952
SMILES: CC(=O)Nc1cccc(/C=C/CO)c1

19
C5H9NO4
H -1.0061 -0.1453 1.9582
O -1.2502 -2.2831 -2.4570
C 0.1307 1.6903 1.7482
H 0.1330 -0.7433 -2.4263
H 1.5616 3.2626 1.3357
H 1.2604 2.1885 -0.0282
C -0.1409 0.2419 1.4232
O -0.4466 -4.2214 -2.9128
N -0.1126 -3.1579 -2.5744
H -0.7437 2.2846 1.4798
C -0.6010 -1.0840 -0.4570
H 0.2440 1.7638 2.8312
H 0.7151 -0.3920 1.6537
O -0.5918 -2.0828 0.2077
H -1.5652 -0.3054 -2.2072
H 2.2508 1.6411 1.3222
C 1.3727 2.2288 1.0533
C -0.8057 -1.0407 -1.9571
O -0.4044 0.1542 0.0069
SMILES: CCCOC(=O)CON=O

21
C7H11N3
N 0.5345 0.3526 -1.0875
N 0.7421 3.7015 0.4356
H -0.9455 -3.5180 0.3150
H -1.1312 -1.8338 -2.1549
C 0.7683 1.6511 -0.8891
N -0.0952 -1.7394 -0.3027
H 1.3771 4.0708 -0.2544
C -0.9250 -2.4763 0.6239
H 1.1501 2.1978 -1.7451
H -1.9569 -2.1042 0.6613
C -0.2057 0.2023 1.1773
H 1.0459 3.9751 1.3566
H -0.5089 -2.4400 1.6288
C -0.1954 -2.1620 -1.6875
H 0.6280 -1.7489 -2.2581
H -0.1468 -3.2481 -1.7182
H -0.1829 2.0142 2.3117
H -0.6055 -0.3788 1.9925
C 0.0713 -0.3807 -0.0733
C 0.0356 1.5503 1.3583
C 0.5462 2.3145 0.3100
SMILES: CN(C)c1ccc(N)cn1